**Calculated conformers of Oc1ccccc1Br (gas phase, atoms numbered as in the SMILES, hydrogens last, ±0.1 kcal/mol)**

conformer: shape; relative energy (kcal/mol)
1: H9-O1-C2-C3 -180°; 0.00
2: H9-O1-C2-C3 1°; 3.32